Isomers (computed, isolated molecules, 298.15 K, machine-learned potential, ±0.3 kcal/mol):

C20H23NS:

isomer: enthalpy above the lowest of these (kcal/mol)
C(=N/c1cccc2ccccc12)/[C@@H]1CCSCC[C@@H]2CC[C@H]21: 0.3
C(=N/c1cccc2ccccc12)/[C@@H]1CCSCC[C@H]2CC[C@H]21: 0.0
C(=N/c1cccc2ccccc12)/[C@@H]1CCSCC[C@H]2CC[C@@H]21: 3.0
C(=N\c1cccc2ccccc12)/[C@@H]1CCSCC[C@@H]2CC[C@@H]21: 5.7

C10H18OS:

C=C[C@@H](O/C=C/SC)C(C)(C)C: 0.0
C=C[C@@H](O/C=C\SC)C(C)(C)C: 0.2